Computed bond dissociation enthalpies (gas phase, 298.15 K, some bonds left out, ±0.02 eV)

**NC1C=C(B(O)O)C1**

{"bond": "B-O", "radicals_formed": "NC1C=C([B]O)C1 + hydroxyl radical ([OH])", "bond_dissociation_enthalpy_ev": 6.526}
{"bond": "C-B", "radicals_formed": "NC1C=[C]C1 + O[B]O", "bond_dissociation_enthalpy_ev": 5.078}
{"bond": "O-H", "radicals_formed": "NC1C=C(B([O])O)C1 + hydrogen atom ([H])", "bond_dissociation_enthalpy_ev": 5.044}
{"bond": "C-H", "radicals_formed": "NC1[C]=C(B(O)O)C1 + hydrogen atom ([H])", "bond_dissociation_enthalpy_ev": 4.712}
{"bond": "N-H", "radicals_formed": "[NH]C1C=C(B(O)O)C1 + hydrogen atom ([H])", "bond_dissociation_enthalpy_ev": 4.351}
{"bond": "C-H", "radicals_formed": "NC1[CH]C(B(O)O)=C1 + hydrogen atom ([H])", "bond_dissociation_enthalpy_ev": 3.979}
{"bond": "C-H", "radicals_formed": "N[C]1C=C(B(O)O)C1 + hydrogen atom ([H])", "bond_dissociation_enthalpy_ev": 3.408}
{"bond": "C-N", "radicals_formed": "amino radical ([NH2]) + OB(O)C1=C[CH]C1", "bond_dissociation_enthalpy_ev": 3.265}

**CC(C)(C)CC(N)O**

{"bond": "O-H", "radicals_formed": "CC(C)(C)CC(N)[O] + hydrogen atom ([H])", "bond_dissociation_enthalpy_ev": 4.530}
{"bond": "C-H", "radicals_formed": "[CH2]C(C)(C)CC(N)O + hydrogen atom ([H])", "bond_dissociation_enthalpy_ev": 4.421}
{"bond": "N-H", "radicals_formed": "CC(C)(C)CC([NH])O + hydrogen atom ([H])", "bond_dissociation_enthalpy_ev": 4.378}
{"bond": "C-H", "radicals_formed": "CC(C)(C)[CH]C(N)O + hydrogen atom ([H])", "bond_dissociation_enthalpy_ev": 4.291}
{"bond": "C-H", "radicals_formed": "CC(C)(C)C[C](N)O + hydrogen atom ([H])", "bond_dissociation_enthalpy_ev": 4.047}
{"bond": "C-O", "radicals_formed": "CC(C)(C)C[CH]N + hydroxyl radical ([OH])", "bond_dissociation_enthalpy_ev": 4.006}
{"bond": "C-N", "radicals_formed": "CC(C)(C)C[CH]O + amino radical ([NH2])", "bond_dissociation_enthalpy_ev": 3.766}
{"bond": "C-C", "radicals_formed": "tert-butyl radical (C[C](C)C) + [CH2]C(N)O", "bond_dissociation_enthalpy_ev": 3.699}
{"bond": "C-C", "radicals_formed": "[CH2]C(C)(C)C + N[CH]O", "bond_dissociation_enthalpy_ev": 3.683}
{"bond": "C-C", "radicals_formed": "methyl radical ([CH3]) + C[C](C)CC(N)O", "bond_dissociation_enthalpy_ev": 3.677}

**CC(C)c1cscn1**

{"bond": "C-H", "radicals_formed": "CC(C)c1[c]scn1 + hydrogen atom ([H])", "bond_dissociation_enthalpy_ev": 5.146}
{"bond": "C-H", "radicals_formed": "CC(C)c1cs[c]n1 + hydrogen atom ([H])", "bond_dissociation_enthalpy_ev": 4.817}
{"bond": "C-C", "radicals_formed": "isopropyl radical (C[CH]C) + [c]1cscn1", "bond_dissociation_enthalpy_ev": 4.551}
{"bond": "C-H", "radicals_formed": "[CH2]C(C)c1cscn1 + hydrogen atom ([H])", "bond_dissociation_enthalpy_ev": 4.446}
{"bond": "C-H", "radicals_formed": "C[C](C)c1cscn1 + hydrogen atom ([H])", "bond_dissociation_enthalpy_ev": 3.745}
{"bond": "C-C", "radicals_formed": "methyl radical ([CH3]) + C[CH]c1cscn1", "bond_dissociation_enthalpy_ev": 3.370}

**CSCOCOC(C)=O**

{"bond": "C-H", "radicals_formed": "CSCO[CH]OC(C)=O + hydrogen atom ([H])", "bond_dissociation_enthalpy_ev": 4.279}
{"bond": "C-H", "radicals_formed": "[CH2]C(=O)OCOCSC + hydrogen atom ([H])", "bond_dissociation_enthalpy_ev": 4.275}
{"bond": "C-O", "radicals_formed": "CSCOC[O] + acetyl radical (C[C]=O)", "bond_dissociation_enthalpy_ev": 4.150}
{"bond": "C-H", "radicals_formed": "[CH2]SCOCOC(C)=O + hydrogen atom ([H])", "bond_dissociation_enthalpy_ev": 4.125}
{"bond": "C-C", "radicals_formed": "CSCOCO[C]=O + methyl radical ([CH3])", "bond_dissociation_enthalpy_ev": 4.084}
{"bond": "C-H", "radicals_formed": "CS[CH]OCOC(C)=O + hydrogen atom ([H])", "bond_dissociation_enthalpy_ev": 4.076}
{"bond": "C-O", "radicals_formed": "[CH2]OCSC + CC([O])=O", "bond_dissociation_enthalpy_ev": 3.873}
{"bond": "C-O", "radicals_formed": "CSC[O] + [CH2]OC(C)=O", "bond_dissociation_enthalpy_ev": 3.790}
{"bond": "C-O", "radicals_formed": "[CH2]SC + CC(=O)OC[O]", "bond_dissociation_enthalpy_ev": 3.368}
{"bond": "C-S", "radicals_formed": "methyl radical ([CH3]) + CC(=O)OCOC[S]", "bond_dissociation_enthalpy_ev": 3.196}
{"bond": "C-S", "radicals_formed": "C[S] + [CH2]OCOC(C)=O", "bond_dissociation_enthalpy_ev": 3.112}

**CSc1cocc1C=O**

{"bond": "C-H", "radicals_formed": "CSc1[c]occ1C=O + hydrogen atom ([H])", "bond_dissociation_enthalpy_ev": 5.262}
{"bond": "C-H", "radicals_formed": "CSc1co[c]c1C=O + hydrogen atom ([H])", "bond_dissociation_enthalpy_ev": 5.153}
{"bond": "C-C", "radicals_formed": "CSc1[c]coc1 + formyl radical ([CH]=O)", "bond_dissociation_enthalpy_ev": 4.600}
{"bond": "C-H", "radicals_formed": "[CH2]Sc1cocc1C=O + hydrogen atom ([H])", "bond_dissociation_enthalpy_ev": 4.162}
{"bond": "C-S", "radicals_formed": "C[S] + O=Cc1[c]coc1", "bond_dissociation_enthalpy_ev": 4.064}
{"bond": "C-H", "radicals_formed": "CSc1cocc1[C]=O + hydrogen atom ([H])", "bond_dissociation_enthalpy_ev": 3.902}
{"bond": "C-S", "radicals_formed": "methyl radical ([CH3]) + O=Cc1cocc1[S]", "bond_dissociation_enthalpy_ev": 2.870}

**COC(C)(Br)OC**

{"bond": "C-H", "radicals_formed": "[CH2]OC(C)(Br)OC + hydrogen atom ([H])", "bond_dissociation_enthalpy_ev": 4.259}
{"bond": "C-O", "radicals_formed": "methoxy radical (C[O]) + CO[C](C)Br", "bond_dissociation_enthalpy_ev": 3.884}
{"bond": "C-C", "radicals_formed": "CO[C](Br)OC + methyl radical ([CH3])", "bond_dissociation_enthalpy_ev": 3.804}
{"bond": "C-Br", "radicals_formed": "CO[C](C)OC + bromine atom ([Br])", "bond_dissociation_enthalpy_ev": 3.099}

**CC(C)(C=O)CS**

{"bond": "C-H", "radicals_formed": "[CH2]C(C)(C=O)CS + hydrogen atom ([H])", "bond_dissociation_enthalpy_ev": 4.415}
{"bond": "C-H", "radicals_formed": "CC(C)([CH]S)C=O + hydrogen atom ([H])", "bond_dissociation_enthalpy_ev": 4.085}
{"bond": "C-H", "radicals_formed": "CC(C)([C]=O)CS + hydrogen atom ([H])", "bond_dissociation_enthalpy_ev": 3.884}
{"bond": "S-H", "radicals_formed": "CC(C)(C=O)C[S] + hydrogen atom ([H])", "bond_dissociation_enthalpy_ev": 3.784}
{"bond": "C-C", "radicals_formed": "C[C](C)CS + formyl radical ([CH]=O)", "bond_dissociation_enthalpy_ev": 3.447}
{"bond": "C-C", "radicals_formed": "methyl radical ([CH3]) + C[C](C=O)CS", "bond_dissociation_enthalpy_ev": 3.304}
{"bond": "C-S", "radicals_formed": "[CH2]C(C)(C)C=O + sulfanyl radical ([SH])", "bond_dissociation_enthalpy_ev": 3.246}
{"bond": "C-C", "radicals_formed": "C[C](C)C=O + [CH2]S", "bond_dissociation_enthalpy_ev": 3.039}

**O=C(N[SiH3])NCO**

{"bond": "N-H", "radicals_formed": "O=C([N][SiH3])NCO + hydrogen atom ([H])", "bond_dissociation_enthalpy_ev": 4.813}
{"bond": "O-H", "radicals_formed": "[O]CNC(=O)N[SiH3] + hydrogen atom ([H])", "bond_dissociation_enthalpy_ev": 4.684}
{"bond": "N-Si", "radicals_formed": "[NH]C(=O)NCO + [SiH3]", "bond_dissociation_enthalpy_ev": 4.682}
{"bond": "N-H", "radicals_formed": "O=C([N]CO)N[SiH3] + hydrogen atom ([H])", "bond_dissociation_enthalpy_ev": 4.578}
{"bond": "C-N", "radicals_formed": "O=[C]NCO + [NH][SiH3]", "bond_dissociation_enthalpy_ev": 4.577}
{"bond": "C-N", "radicals_formed": "O=[C]N[SiH3] + [NH]CO", "bond_dissociation_enthalpy_ev": 4.241}
{"bond": "C-N", "radicals_formed": "[NH]C(=O)N[SiH3] + [CH2]O", "bond_dissociation_enthalpy_ev": 4.139}
{"bond": "C-H", "radicals_formed": "O=C(N[SiH3])N[CH]O + hydrogen atom ([H])", "bond_dissociation_enthalpy_ev": 4.110}
{"bond": "C-O", "radicals_formed": "[CH2]NC(=O)N[SiH3] + hydroxyl radical ([OH])", "bond_dissociation_enthalpy_ev": 4.093}
{"bond": "Si-H", "radicals_formed": "O=C(N[SiH2])NCO + hydrogen atom ([H])", "bond_dissociation_enthalpy_ev": 4.030}